# Bond strengths, calculated (isolated molecules, 298.15 K, some bonds left out, ±2 kJ/mol)

## CS(=O)(=O)c1cc2ccc(S)cc2o1

{"bond": "C-S", "radicals_formed": "methyl radical ([CH3]) + O=[S](=O)c1cc2ccc(S)cc2o1", "bond_dissociation_enthalpy_kj_per_mol": 307}
{"bond": "C-S", "radicals_formed": "C[S](=O)=O + Sc1ccc2c[c]oc2c1", "bond_dissociation_enthalpy_kj_per_mol": 359}
{"bond": "C-S", "radicals_formed": "CS(=O)(=O)c1cc2cc[c]cc2o1 + sulfanyl radical ([SH])", "bond_dissociation_enthalpy_kj_per_mol": 367}
{"bond": "C-H", "radicals_formed": "[CH2]S(=O)(=O)c1cc2ccc(S)cc2o1 + hydrogen atom ([H])", "bond_dissociation_enthalpy_kj_per_mol": 436}
{"bond": "C-H", "radicals_formed": "CS(=O)(=O)c1[c]c2ccc(S)cc2o1 + hydrogen atom ([H])", "bond_dissociation_enthalpy_kj_per_mol": 510}
{"bond": "C-H", "radicals_formed": "CS(=O)(=O)c1cc2[c]cc(S)cc2o1 + hydrogen atom ([H])", "bond_dissociation_enthalpy_kj_per_mol": 477}
{"bond": "C-H", "radicals_formed": "CS(=O)(=O)c1cc2c[c]c(S)cc2o1 + hydrogen atom ([H])", "bond_dissociation_enthalpy_kj_per_mol": 475}
{"bond": "S-H", "radicals_formed": "CS(=O)(=O)c1cc2ccc([S])cc2o1 + hydrogen atom ([H])", "bond_dissociation_enthalpy_kj_per_mol": 335}
{"bond": "C-H", "radicals_formed": "CS(=O)(=O)c1cc2ccc(S)[c]c2o1 + hydrogen atom ([H])", "bond_dissociation_enthalpy_kj_per_mol": 484}

## CC(=O)NCNS(=O)(=O)c1cccc(F)c1

{"bond": "C-C", "radicals_formed": "methyl radical ([CH3]) + O=[C]NCNS(=O)(=O)c1cccc(F)c1", "bond_dissociation_enthalpy_kj_per_mol": 381}
{"bond": "C-N", "radicals_formed": "acetyl radical (C[C]=O) + [NH]CNS(=O)(=O)c1cccc(F)c1", "bond_dissociation_enthalpy_kj_per_mol": 422}
{"bond": "C-N", "radicals_formed": "CC([NH])=O + [CH2]NS(=O)(=O)c1cccc(F)c1", "bond_dissociation_enthalpy_kj_per_mol": 402}
{"bond": "C-N", "radicals_formed": "[CH2]NC(C)=O + [NH]S(=O)(=O)c1cccc(F)c1", "bond_dissociation_enthalpy_kj_per_mol": 370}
{"bond": "N-S", "radicals_formed": "CC(=O)NC[NH] + O=[S](=O)c1cccc(F)c1", "bond_dissociation_enthalpy_kj_per_mol": 326}
{"bond": "C-S", "radicals_formed": "CC(=O)NCN[S](=O)=O + Fc1c[c]ccc1", "bond_dissociation_enthalpy_kj_per_mol": 358}
{"bond": "C-F", "radicals_formed": "CC(=O)NCNS(=O)(=O)c1c[c]ccc1 + fluorine atom ([F])", "bond_dissociation_enthalpy_kj_per_mol": 527}
{"bond": "C-H", "radicals_formed": "[CH2]C(=O)NCNS(=O)(=O)c1cccc(F)c1 + hydrogen atom ([H])", "bond_dissociation_enthalpy_kj_per_mol": 413}
{"bond": "N-H", "radicals_formed": "CC(=O)[N]CNS(=O)(=O)c1cccc(F)c1 + hydrogen atom ([H])", "bond_dissociation_enthalpy_kj_per_mol": 456}
{"bond": "C-H", "radicals_formed": "CC(=O)N[CH]NS(=O)(=O)c1cccc(F)c1 + hydrogen atom ([H])", "bond_dissociation_enthalpy_kj_per_mol": 397}
{"bond": "N-H", "radicals_formed": "CC(=O)NC[N]S(=O)(=O)c1cccc(F)c1 + hydrogen atom ([H])", "bond_dissociation_enthalpy_kj_per_mol": 446}
{"bond": "C-H", "radicals_formed": "CC(=O)NCNS(=O)(=O)c1[c]ccc(F)c1 + hydrogen atom ([H])", "bond_dissociation_enthalpy_kj_per_mol": 482}
{"bond": "C-H", "radicals_formed": "CC(=O)NCNS(=O)(=O)c1c[c]cc(F)c1 + hydrogen atom ([H])", "bond_dissociation_enthalpy_kj_per_mol": 475}
{"bond": "C-H", "radicals_formed": "CC(=O)NCNS(=O)(=O)c1cc[c]c(F)c1 + hydrogen atom ([H])", "bond_dissociation_enthalpy_kj_per_mol": 484}
{"bond": "C-H", "radicals_formed": "CC(=O)NCNS(=O)(=O)c1[c]c(F)ccc1 + hydrogen atom ([H])", "bond_dissociation_enthalpy_kj_per_mol": 489}

## CN(C)c1cc2cccc(Cl)c2[nH]1

{"bond": "C-N", "radicals_formed": "methyl radical ([CH3]) + C[N]c1cc2cccc(Cl)c2[nH]1", "bond_dissociation_enthalpy_kj_per_mol": 263}
{"bond": "C-N", "radicals_formed": "C[N]C + Clc1cccc2c[c][nH]c12", "bond_dissociation_enthalpy_kj_per_mol": 432}
{"bond": "C-Cl", "radicals_formed": "CN(C)c1cc2ccc[c]c2[nH]1 + chlorine atom ([Cl])", "bond_dissociation_enthalpy_kj_per_mol": 414}
{"bond": "C-H", "radicals_formed": "[CH2]N(C)c1cc2cccc(Cl)c2[nH]1 + hydrogen atom ([H])", "bond_dissociation_enthalpy_kj_per_mol": 389}
{"bond": "C-H", "radicals_formed": "CN(C)c1[c]c2cccc(Cl)c2[nH]1 + hydrogen atom ([H])", "bond_dissociation_enthalpy_kj_per_mol": 503}
{"bond": "C-H", "radicals_formed": "CN(C)c1cc2[c]ccc(Cl)c2[nH]1 + hydrogen atom ([H])", "bond_dissociation_enthalpy_kj_per_mol": 475}
{"bond": "C-H", "radicals_formed": "CN(C)c1cc2c[c]cc(Cl)c2[nH]1 + hydrogen atom ([H])", "bond_dissociation_enthalpy_kj_per_mol": 473}
{"bond": "C-H", "radicals_formed": "CN(C)c1cc2cc[c]c(Cl)c2[nH]1 + hydrogen atom ([H])", "bond_dissociation_enthalpy_kj_per_mol": 480}
{"bond": "N-H", "radicals_formed": "CN(C)C1=Cc2cccc(Cl)c2[N]1 + hydrogen atom ([H])", "bond_dissociation_enthalpy_kj_per_mol": 349}

## CC(=O)C(O)C(O)Cc1ccccc1

{"bond": "C-C", "radicals_formed": "methyl radical ([CH3]) + O=[C]C(O)C(O)Cc1ccccc1", "bond_dissociation_enthalpy_kj_per_mol": 372}
{"bond": "C-C", "radicals_formed": "acetyl radical (C[C]=O) + O[CH]C(O)Cc1ccccc1", "bond_dissociation_enthalpy_kj_per_mol": 347}
{"bond": "C-O", "radicals_formed": "CC(=O)[CH]C(O)Cc1ccccc1 + hydroxyl radical ([OH])", "bond_dissociation_enthalpy_kj_per_mol": 384}
{"bond": "C-C", "radicals_formed": "CC(=O)[CH]O + O[CH]Cc1ccccc1", "bond_dissociation_enthalpy_kj_per_mol": 300}
{"bond": "C-O", "radicals_formed": "CC(=O)C(O)[CH]Cc1ccccc1 + hydroxyl radical ([OH])", "bond_dissociation_enthalpy_kj_per_mol": 408}
{"bond": "C-C", "radicals_formed": "CC(=O)C(O)[CH]O + benzyl radical ([CH2]c1ccccc1)", "bond_dissociation_enthalpy_kj_per_mol": 319}
{"bond": "C-C", "radicals_formed": "[CH2]C(O)C(O)C(C)=O + phenyl radical ([c]1ccccc1)", "bond_dissociation_enthalpy_kj_per_mol": 441}
{"bond": "C-H", "radicals_formed": "[CH2]C(=O)C(O)C(O)Cc1ccccc1 + hydrogen atom ([H])", "bond_dissociation_enthalpy_kj_per_mol": 406}
{"bond": "C-H", "radicals_formed": "CC(=O)[C](O)C(O)Cc1ccccc1 + hydrogen atom ([H])", "bond_dissociation_enthalpy_kj_per_mol": 351}
{"bond": "O-H", "radicals_formed": "CC(=O)C([O])C(O)Cc1ccccc1 + hydrogen atom ([H])", "bond_dissociation_enthalpy_kj_per_mol": 458}
{"bond": "C-H", "radicals_formed": "CC(=O)C(O)[C](O)Cc1ccccc1 + hydrogen atom ([H])", "bond_dissociation_enthalpy_kj_per_mol": 404}
{"bond": "O-H", "radicals_formed": "CC(=O)C(O)C([O])Cc1ccccc1 + hydrogen atom ([H])", "bond_dissociation_enthalpy_kj_per_mol": 456}
{"bond": "C-H", "radicals_formed": "CC(=O)C(O)C(O)[CH]c1ccccc1 + hydrogen atom ([H])", "bond_dissociation_enthalpy_kj_per_mol": 382}
{"bond": "C-H", "radicals_formed": "CC(=O)C(O)C(O)Cc1[c]cccc1 + hydrogen atom ([H])", "bond_dissociation_enthalpy_kj_per_mol": 474}
{"bond": "C-H", "radicals_formed": "CC(=O)C(O)C(O)Cc1c[c]ccc1 + hydrogen atom ([H])", "bond_dissociation_enthalpy_kj_per_mol": 471}
{"bond": "C-H", "radicals_formed": "CC(=O)C(O)C(O)Cc1cc[c]cc1 + hydrogen atom ([H])", "bond_dissociation_enthalpy_kj_per_mol": 472}

## CS(=O)(=O)CC(=S)c1ccc([N+](=O)[O-])cc1

{"bond": "C-S", "radicals_formed": "methyl radical ([CH3]) + O=[N+]([O-])c1ccc(C(=S)C[S](=O)=O)cc1", "bond_dissociation_enthalpy_kj_per_mol": 306}
{"bond": "C-S", "radicals_formed": "C[S](=O)=O + [CH2]C(=S)c1ccc([N+](=O)[O-])cc1", "bond_dissociation_enthalpy_kj_per_mol": 219}
{"bond": "C-C", "radicals_formed": "[CH2]S(C)(=O)=O + O=[N+]([O-])c1ccc([C]=S)cc1", "bond_dissociation_enthalpy_kj_per_mol": 354}
{"bond": "C-C", "radicals_formed": "CS(=O)(=O)C[C]=S + O=[N+]([O-])c1cc[c]cc1", "bond_dissociation_enthalpy_kj_per_mol": 415}
{"bond": "C-H", "radicals_formed": "[CH2]S(=O)(=O)CC(=S)c1ccc([N+](=O)[O-])cc1 + hydrogen atom ([H])", "bond_dissociation_enthalpy_kj_per_mol": 435}
{"bond": "C-H", "radicals_formed": "CS(=O)(=O)[CH]C(=S)c1ccc([N+](=O)[O-])cc1 + hydrogen atom ([H])", "bond_dissociation_enthalpy_kj_per_mol": 371}
{"bond": "C-H", "radicals_formed": "CS(=O)(=O)CC(=S)c1[c]cc([N+](=O)[O-])cc1 + hydrogen atom ([H])", "bond_dissociation_enthalpy_kj_per_mol": 470}
{"bond": "C-H", "radicals_formed": "CS(=O)(=O)CC(=S)c1c[c]c([N+](=O)[O-])cc1 + hydrogen atom ([H])", "bond_dissociation_enthalpy_kj_per_mol": 484}

## CC(C)c1cccc(CO)n1

{"bond": "C-C", "radicals_formed": "methyl radical ([CH3]) + C[CH]c1cccc(CO)n1", "bond_dissociation_enthalpy_kj_per_mol": 325}
{"bond": "C-C", "radicals_formed": "isopropyl radical (C[CH]C) + OCc1ccc[c]n1", "bond_dissociation_enthalpy_kj_per_mol": 415}
{"bond": "C-C", "radicals_formed": "CC(C)c1ccc[c]n1 + [CH2]O", "bond_dissociation_enthalpy_kj_per_mol": 408}
{"bond": "C-O", "radicals_formed": "[CH2]c1cccc(C(C)C)n1 + hydroxyl radical ([OH])", "bond_dissociation_enthalpy_kj_per_mol": 355}
{"bond": "C-H", "radicals_formed": "[CH2]C(C)c1cccc(CO)n1 + hydrogen atom ([H])", "bond_dissociation_enthalpy_kj_per_mol": 428}
{"bond": "C-H", "radicals_formed": "C[C](C)c1cccc(CO)n1 + hydrogen atom ([H])", "bond_dissociation_enthalpy_kj_per_mol": 361}
{"bond": "C-H", "radicals_formed": "CC(C)c1[c]ccc(CO)n1 + hydrogen atom ([H])", "bond_dissociation_enthalpy_kj_per_mol": 476}
{"bond": "C-H", "radicals_formed": "CC(C)c1c[c]cc(CO)n1 + hydrogen atom ([H])", "bond_dissociation_enthalpy_kj_per_mol": 469}
{"bond": "C-H", "radicals_formed": "CC(C)c1cc[c]c(CO)n1 + hydrogen atom ([H])", "bond_dissociation_enthalpy_kj_per_mol": 475}
{"bond": "C-H", "radicals_formed": "CC(C)c1cccc([CH]O)n1 + hydrogen atom ([H])", "bond_dissociation_enthalpy_kj_per_mol": 334}
{"bond": "O-H", "radicals_formed": "CC(C)c1cccc(C[O])n1 + hydrogen atom ([H])", "bond_dissociation_enthalpy_kj_per_mol": 446}